Computed conformers (gas phase, atoms numbered as in the SMILES, hydrogens last, from a machine-learned potential, ±0.4 kJ/mol)

O=C(c1cccc([N+](=O)[O-])c1)N(O)[C@@H]1CC[C@H]2NCO[C@@H]2C1:

conformer: shape | relative energy (kJ/mol)
1: O1-C2-C3-C4 38°; C6-C7-N8-O9 -4°; O1-C2-N12-O13 -3°; C2-N12-O13-H27 1°; C2-N12-C14-C15 -151°; N12 on C14 equatorial; N18 on C17 equatorial; O20 on C21 equatorial; hydrogen bond O13-H···O1 1.86 Å | 0.00
2: O1-C2-C3-C4 -135°; C6-C7-N8-O9 -177°; O1-C2-N12-O13 -4°; C2-N12-O13-H27 0°; C2-N12-C14-C15 -156°; N12 on C14 equatorial; N18 on C17 equatorial; O20 on C21 equatorial; hydrogen bond O13-H···O1 1.86 Å | 3.49
3: O1-C2-C3-C4 38°; C6-C7-N8-O9 177°; O1-C2-N12-O13 -4°; C2-N12-O13-H27 1°; C2-N12-C14-C15 -154°; N12 on C14 equatorial; N18 on C17 equatorial; O20 on C21 equatorial; hydrogen bond O13-H···O1 1.85 Å | 6.51
4: O1-C2-C3-C4 -135°; C6-C7-N8-O9 -178°; O1-C2-N12-O13 -4°; C2-N12-O13-H27 0°; C2-N12-C14-C15 -154°; N12 on C14 equatorial; N18 on C17 equatorial; O20 on C21 equatorial; hydrogen bond O13-H···O1 1.86 Å | 9.18
5: O1-C2-C3-C4 -37°; C6-C7-N8-O9 1°; O1-C2-N12-O13 151°; C2-N12-O13-H27 121°; C2-N12-C14-C15 -158°; N12 on C14 equatorial; N18 on C17 equatorial; O20 on C21 equatorial | 13.64

O=C(c1cccc([N+](=O)[O-])c1)N(O)[C@@H]1CC[C@H]2NCO[C@H]2C1:

1: O1-C2-C3-C4 137°; C6-C7-N8-O9 -2°; O1-C2-N12-O13 3°; C2-N12-O13-H27 -1°; C2-N12-C14-C15 -89°; N12 on C14 equatorial; N18 on C17 equatorial; O20 on C21 axial; hydrogen bond O13-H···O1 1.85 Å | 0.00
2: O1-C2-C3-C4 -135°; C6-C7-N8-O9 1°; O1-C2-N12-O13 -4°; C2-N12-O13-H27 1°; C2-N12-C14-C15 -158°; N12 on C14 equatorial; N18 on C17 equatorial; O20 on C21 axial; hydrogen bond O13-H···O1 1.85 Å | 1.44
3: O1-C2-C3-C4 -136°; C6-C7-N8-O9 -2°; O1-C2-N12-O13 -4°; C2-N12-O13-H27 1°; C2-N12-C14-C15 -149°; hydrogen bond O13-H···O1 1.85 Å | 13.86
4: O1-C2-C3-C4 39°; C6-C7-N8-O9 1°; O1-C2-N12-O13 -4°; C2-N12-O13-H27 2°; C2-N12-C14-C15 -159°; hydrogen bond O13-H···O1 1.85 Å | 14.49
5: O1-C2-C3-C4 -37°; C6-C7-N8-O9 -1°; O1-C2-N12-O13 151°; C2-N12-O13-H27 122°; C2-N12-C14-C15 -161°; N12 on C14 equatorial; N18 on C17 equatorial; O20 on C21 axial | 16.36